# Geometry and vibrations of C=CC(=S)CC(F)F, C5H6F2S (computed, gas phase, Å, at the energy minimum)

14
C=CC(=S)CC(F)F
C 0.048 -0.784 -1.942
C -1.039 -0.390 -1.262
C -1.021 0.389 -0.031
S -2.411 0.694 0.772
C 0.291 0.882 0.529
C 0.804 -0.041 1.610
F 1.115 -1.256 1.086
F 1.949 0.470 2.131
H 1.052 -0.550 -1.621
H -0.055 -1.377 -2.838
H -2.025 -0.668 -1.610
H 0.135 1.856 0.987
H 1.065 0.969 -0.231
H 0.091 -0.192 2.419

Vibrational wavenumbers, cm⁻¹: 50, 74, 118, 146, 254, 357, 386, 446, 476, 517, 569, 708, 789, 890, 959, 995, 1020, 1055, 1109, 1144, 1187, 1258, 1288, 1319, 1332, 1404, 1418, 1453, 1489, 1643, 3084, 3110, 3145, 3167, 3187, 3260
Zero-point energy: 268.0 kJ/mol
Entropy at 298.15 K (vibrations below 60 cm^-1 counted as 60): 385.6 J/(mol K)
Rotational constants (GHz): 2.182, 1.230, 0.895